Conformers of C[C@@H]1C[C@H]2CSO[C@]2(CCC(C)(C)c2nc[nH]n2)CCO1, calculated (gas phase, atoms numbered as in the SMILES, hydrogens last, ±0.4 kJ/mol)

| conformer | shape | relative energy (kJ/mol) |
| --- | --- | --- |
| 1 | O7-C8-C9-C10 -63°; C8-C9-C10-C11 -179°; C9-C10-C11-C12 174°; C10-C11-C14-N15 50° | 0.0 |
| 2 | O7-C8-C9-C10 -59°; C8-C9-C10-C11 171°; C9-C10-C11-C12 -64°; C10-C11-C14-N15 179° | 9.5 |
| 3 | O7-C8-C9-C10 -56°; C8-C9-C10-C11 -165°; C9-C10-C11-C12 178°; C10-C11-C14-N15 47° | 15.4 |
| 4 | O7-C8-C9-C10 -55°; C8-C9-C10-C11 174°; C9-C10-C11-C12 58°; C10-C11-C14-N15 -68° | 20.4 |
| 5 | O7-C8-C9-C10 -56°; C8-C9-C10-C11 176°; C9-C10-C11-C12 -63°; C10-C11-C14-N15 177° | 25.7 |